Calculated isomers of C6H11O3P (isolated molecules, 298.15 K, from a machine-learned potential, ±0.009 eV)

| isomer | enthalpy above the lowest of these (eV) |
| --- | --- |
| CP(C)[C@@H]1O[C@H]1CC(=O)O | 0.010 |
| CP(C)[C@@H]1O[C@@H]1CC(=O)O | 0.000 |